## Bonds broken and formed (computed, gas phase, 298.15 K, bond dissociation enthalpies in kJ/mol, ±2 kJ/mol)

CC(Cl)OS(C)(=O)=O + C → CCl + CCOS(C)(=O)=O; broken Cl-C in CC(Cl)OS(C)(=O)=O 352.4, C-H in C 438.0; formed Cl-C in CCl 349.7, C-H in CCOS(C)(=O)=O 410.6; ΔH 790.4 - 760.3 = 30.1 kJ/mol

CC(N)OS(C)(=O)=O + C → CC(C)N + CS(=O)(=O)O; broken C-O in CC(N)OS(C)(=O)=O 376.4, C-H in C 438.0; formed C-C in CC(C)N 347.9, O-H in CS(=O)(=O)O 452.1; ΔH 814.4 - 800.0 = 14.4 kJ/mol